Reaction enthalpies from bond strengths (calculated, isolated molecules, 298.15 K, bond dissociation enthalpies in kJ/mol, ±2 kJ/mol)

CC(=O)CC(=O)C=CCNC(C)=O + hydrogen fluoride (F) → CC(=O)CC(=O)C=CF + N-methylacetamide (CNC(C)=O)
Broken: C-C in CC(=O)CC(=O)C=CCNC(C)=O 397, F-H in hydrogen fluoride (F) 570
Formed: C-F in CC(=O)CC(=O)C=CF 518, C-H in N-methylacetamide (CNC(C)=O) 392
ΔH = 967 - 910 = 57 kJ/mol

CC(C)(C)CC=Cc1cccc(N)c1 + water (O) → CC(C)(C)CC=Cc1cccc(O)c1 + ammonia (N)
Broken: C-N in CC(C)(C)CC=Cc1cccc(N)c1 435, O-H in water (O) 496
Formed: C-O in CC(C)(C)CC=Cc1cccc(O)c1 466, N-H in ammonia (N) 449
ΔH = 931 - 915 = 16 kJ/mol

CC(=O)c1ncc(Br)cn1 + hydrogen ([H][H]) → methane (C) + O=Cc1ncc(Br)cn1
Broken: C-C in CC(=O)c1ncc(Br)cn1 363, H-H in hydrogen ([H][H]) 435
Formed: C-H in methane (C) 438, C-H in O=Cc1ncc(Br)cn1 384
ΔH = 798 - 822 = -24 kJ/mol